Reaction thermochemistry (calculated, gas phase, 298.15 K, machine-learned potential, ±4 kJ/mol):

reaction	type	reaction enthalpy (kJ/mol)	Gibbs energy of reaction (kJ/mol)
O=C(Cc1cccs1)C(=O)CC(F)F + O[N+](=O)[O-] ⇌ O=C(Cc1sccc1[N+](=O)[O-])C(=O)CC(F)F + O	nitration of the aromatic ring with nitric acid	-127	-118
O=C(Cc1cccs1)C(=O)CC(F)F + C#N ⇌ N#CC(O)(CC(F)F)C(=O)Cc1cccs1	addition of hydrogen cyanide to the carbonyl group	-53	-2
O=C(Cc1cccs1)C(=O)CC(F)F + ClCl ⇌ O=C(Cc1cccs1)C(=O)C(Cl)C(F)F + Cl	chlorination of a saturated carbon	-94	-90
O=C(Cc1cccs1)C(=O)CC(F)F + O[N+](=O)[O-] ⇌ O=C(Cc1cc([N+](=O)[O-])cs1)C(=O)CC(F)F + O	nitration of the aromatic ring with nitric acid	-117	-109
O=C(Cc1cccs1)C(=O)CC(F)F + [H][H] ⇌ O=C(CC(F)F)C(O)Cc1cccs1	hydrogenation of the C=O bond	-88	-49
O=C(Cc1cccs1)C(=O)CC(F)F + CO ⇌ COC(O)(CC(F)F)C(=O)Cc1cccs1	addition of methanol to the carbonyl group	-49	7
O=C(Cc1cccs1)C(=O)CC(F)F + CN ⇌ CN=C(CC(F)F)C(=O)Cc1cccs1 + O	imine formation with methylamine	-21	-17
O=C(Cc1cccs1)C(=O)CC(F)F + ClCl ⇌ O=C(Cc1ccc(Cl)s1)C(=O)CC(F)F + Cl	chlorination of the aromatic ring	-105	-103
O=C(Cc1cccs1)C(=O)CC1CO1 + CN ⇌ CN=C(CC1CO1)C(=O)Cc1cccs1 + O	imine formation with methylamine	-25	-18
O=C(Cc1cccs1)C(=O)CC1CO1 + [H][H] ⇌ O=C(CC1CO1)C(O)Cc1cccs1	hydrogenation of the C=O bond	-90	-48
O=C(Cc1cccs1)C(=O)CC1CO1 + O[N+](=O)[O-] ⇌ O=C(Cc1ccc([N+](=O)[O-])s1)C(=O)CC1CO1 + O	nitration of the aromatic ring with nitric acid	-112	-103
O=C(Cc1cccs1)C(=O)CC1CO1 + [H][H] ⇌ O=C(Cc1cccs1)C(O)CC1CO1	hydrogenation of the C=O bond	-87	-48
O=C(Cc1cccs1)C(=O)CC1CO1 + ClCl ⇌ O=C(Cc1cccs1)C(=O)C(Cl)C1CO1 + Cl	chlorination of a saturated carbon	-111	-107
O=C(Cc1cccs1)C(=O)CC1CO1 + O ⇌ O=C(Cc1cccs1)C(=O)CC(O)CO	opening of the epoxide with water	-103	-51
O=C(Cc1cccs1)C(=O)CC1CO1 + C#N ⇌ N#CC(O)(Cc1cccs1)C(=O)CC1CO1	addition of hydrogen cyanide to the carbonyl group	-64	-14
O=C(Cc1cccs1)C(=O)CC1CO1 + NO ⇌ O=C(Cc1cccs1)C(CC1CO1)=NO + O	oxime formation	-64	-55
O=C(Cc1ccncc1)C(=O)CC(F)(F)F + O ⇌ O=C(CC(F)(F)F)C(O)(O)Cc1ccncc1	hydration of the carbonyl group	-37	14
O=C(Cc1ccncc1)C(=O)CC(F)(F)F + ClCl ⇌ O=C(Cc1ccncc1)C(=O)C(Cl)C(F)(F)F + Cl	chlorination of a saturated carbon	-89	-85
O=C(Cc1ccncc1)C(=O)CC(F)(F)F + O[N+](=O)[O-] ⇌ O=C(Cc1ccncc1[N+](=O)[O-])C(=O)CC(F)(F)F + O	nitration of the aromatic ring with nitric acid	-115	-106
O=C(Cc1ccncc1)C(=O)CC(F)(F)F + ClCl ⇌ O=C(Cc1ccnc(Cl)c1)C(=O)CC(F)(F)F + Cl	chlorination of the aromatic ring	-128	-124
O=C(Cc1ccncc1)C(=O)CC(F)(F)F + C#N ⇌ N#CC(O)(Cc1ccncc1)C(=O)CC(F)(F)F	addition of hydrogen cyanide to the carbonyl group	-51	-2
O=C(Cc1ccncc1)C(=O)CC(F)(F)F + O[N+](=O)[O-] ⇌ O=C(Cc1ccnc([N+](=O)[O-])c1)C(=O)CC(F)(F)F + O	nitration of the aromatic ring with nitric acid	-117	-109
O=C(Cc1ccncc1)C(=O)CC(F)(F)F + O ⇌ O=C(Cc1ccncc1)C(O)(O)CC(F)(F)F	hydration of the carbonyl group	-38	12
O=C(Cc1ccncc1)C(=O)CC(F)(F)F + C#N ⇌ N#CC(O)(CC(F)(F)F)C(=O)Cc1ccncc1	addition of hydrogen cyanide to the carbonyl group	-49	0
O=C(Cc1ccncc1)C(=O)Cc1ccncc1 + O[N+](=O)[O-] ⇌ O=C(Cc1ccncc1)C(=O)Cc1ccncc1[N+](=O)[O-] + O	nitration of the aromatic ring with nitric acid	-104	-98
O=C(Cc1ccncc1)C(=O)Cc1ccncc1 + CO ⇌ COC(O)(Cc1ccncc1)C(=O)Cc1ccncc1	addition of methanol to the carbonyl group	-43	11
O=C(Cc1ccncc1)C(=O)Cc1ccncc1 + CN ⇌ CN=C(Cc1ccncc1)C(=O)Cc1ccncc1 + O	imine formation with methylamine	-16	-12
O=C(Cc1ccncc1)C(=O)Cc1ccncc1 + [H][H] ⇌ O=C(Cc1ccncc1)C(O)Cc1ccncc1	hydrogenation of the C=O bond	-74	-36
O=C(Cc1ccncc1)C(=O)Cc1ccncc1 + C#N ⇌ N#CC(O)(Cc1ccncc1)C(=O)Cc1ccncc1	addition of hydrogen cyanide to the carbonyl group	-45	1
O=C(Cc1ccncc1)C(=O)Cc1ccncc1 + O[N+](=O)[O-] ⇌ O=C(Cc1ccncc1)C(=O)Cc1ccnc([N+](=O)[O-])c1 + O	nitration of the aromatic ring with nitric acid	-122	-115
O=C(Cc1ccncc1)C(=O)Cc1ccncc1 + O ⇌ O=C(Cc1ccncc1)C(O)(O)Cc1ccncc1	hydration of the carbonyl group	-29	20
O=C(Cc1ccncc1)C(=O)Cc1ccncc1 + NO ⇌ O=C(Cc1ccncc1)C(Cc1ccncc1)=NO + O	oxime formation	-57	-50